# Computed conformers (gas phase, atoms numbered as in the SMILES, hydrogens last, ±0.1 kcal/mol)

## O=[N+]([O-])c1ccc(/C=C\C=N\[C@@H]2CO2)cc1

{"conformer": "1", "shape": "O1-N2-C4-C5 178°; C6-C7-C8-C9 141°; C8-C9-C10-N11 175°; C10-N11-C12-C13 80°", "energy_above_the_lowest_kcal_per_mol": 0.00}
{"conformer": "2", "shape": "O1-N2-C4-C5 -1°; C6-C7-C8-C9 42°; C8-C9-C10-N11 -176°; C10-N11-C12-C13 -151°", "energy_above_the_lowest_kcal_per_mol": 1.63}

## O=[N+]([O-])c1ccc(/C=C/C=N/CF)cc1

{"conformer": "1", "shape": "O1-N2-C4-C5 179°; C6-C7-C8-C9 180°; C8-C9-C10-N11 179°; C10-N11-C12-F13 0°", "energy_above_the_lowest_kcal_per_mol": 0.00}
{"conformer": "2", "shape": "O1-N2-C4-C5 -2°; C6-C7-C8-C9 8°; C8-C9-C10-N11 -1°; C10-N11-C12-F13 0°", "energy_above_the_lowest_kcal_per_mol": 2.53}
{"conformer": "3", "shape": "O1-N2-C4-C5 -179°; C6-C7-C8-C9 -171°; C8-C9-C10-N11 -178°; C10-N11-C12-F13 136°", "energy_above_the_lowest_kcal_per_mol": 3.43}